Geometry (calculated, isolated molecules, Å, at the energy minimum)

**CSCOCC(F)(F)F, C4H7F3OS**

Rotational constants (GHz): 2.771, 0.651, 0.627

16
CSCOCC(F)(F)F
C 2.217 -1.226 0.336
S 0.608 -1.940 0.726
C -0.293 -1.336 -0.713
O -0.398 0.066 -0.791
C -1.227 0.613 0.198
C -1.095 2.113 0.129
F 0.156 2.512 0.364
F -1.458 2.598 -1.057
F -1.882 2.672 1.056
H 2.599 -1.640 -0.595
H 2.143 -0.145 0.263
H 2.888 -1.489 1.149
H -1.278 -1.808 -0.678
H 0.225 -1.640 -1.619
H -0.927 0.294 1.199
H -2.277 0.356 0.033

**CSCOCCN, C4H11NOS**

Rotational constants (GHz): 5.142, 0.912, 0.891

18
CSCOCCN
C -0.017 -1.978 -2.224
S 1.173 -2.074 -0.876
C 0.081 -1.541 0.462
O -0.366 -0.217 0.361
C 0.645 0.741 0.633
C 0.026 2.115 0.501
N -1.079 2.391 1.409
H -0.808 -2.713 -2.092
H -0.442 -0.979 -2.277
H 0.518 -2.190 -3.145
H 0.641 -1.703 1.387
H -0.809 -2.168 0.460
H 1.475 0.619 -0.069
H 1.026 0.584 1.651
H 0.803 2.864 0.656
H -0.336 2.235 -0.520
H -1.774 1.661 1.314
H -0.758 2.355 2.368

**CSCOCCO, C4H10O2S**

Rotational constants (GHz): 5.313, 0.910, 0.893

17
CSCOCCO
C 1.258 0.587 -2.430
S 0.257 -0.886 -2.157
C 0.743 -1.215 -0.450
O 0.335 -0.241 0.474
C -1.065 -0.243 0.720
C -1.311 0.768 1.809
O -0.634 0.425 3.002
H 2.317 0.343 -2.396
H 1.010 0.966 -3.417
H 1.024 1.343 -1.685
H 0.323 -2.194 -0.203
H 1.828 -1.258 -0.391
H -1.374 -1.240 1.049
H -1.612 0.020 -0.189
H -2.373 0.800 2.045
H -1.006 1.758 1.458
H 0.282 0.268 2.760